## Tautomeric equilibria (computed, isolated molecules, 298.15 K, ±4 kJ/mol)

tautomer A: tautomer B, ΔH (A to B) (kJ/mol), ΔG (A to B) (kJ/mol)
- O=C(N=c1nno[nH]1)C1(C(F)Oc2cnnc(Cl)c2)CCOCO1: O=C(Nc1nnon1)C1(C(F)Oc2cnnc(Cl)c2)CCOCO1, -84.8, -85.7
- OC(=Nc1nnon1)C1(C(F)Oc2cnnc(Cl)c2)CCOCO1: O=C(Nc1nnon1)C1(C(F)Oc2cnnc(Cl)c2)CCOCO1, -30.7, -32.9
- C=CC1CCc2nc[nH]c2CC1C=C: C=CC1CCc2[nH]cnc2CC1C=C, -0.3, -0.5